**Bond strengths, computed (gas phase, 298.15 K, machine-learned potential, ±2 kJ/mol)**

**CC(=O)NC1CCCO1**

{"bond": "C-C", "radicals_formed": "[CH3] + O=[C]NC1CCCO1", "bond_dissociation_enthalpy_kj_per_mol": 368}
{"bond": "C-H", "radicals_formed": "CC(=O)N[C]1CCCO1 + [H]", "bond_dissociation_enthalpy_kj_per_mol": 389}
{"bond": "C-N", "radicals_formed": "CC([NH])=O + [CH]1CCCO1", "bond_dissociation_enthalpy_kj_per_mol": 396}
{"bond": "C-H", "radicals_formed": "CC(=O)NC1CC[CH]O1 + [H]", "bond_dissociation_enthalpy_kj_per_mol": 396}
{"bond": "C-N", "radicals_formed": "C[C]=O + [NH]C1CCCO1", "bond_dissociation_enthalpy_kj_per_mol": 400}
{"bond": "C-H", "radicals_formed": "[CH2]C(=O)NC1CCCO1 + [H]", "bond_dissociation_enthalpy_kj_per_mol": 412}
{"bond": "C-H", "radicals_formed": "CC(=O)NC1C[CH]CO1 + [H]", "bond_dissociation_enthalpy_kj_per_mol": 414}
{"bond": "C-H", "radicals_formed": "CC(=O)NC1[CH]CCO1 + [H]", "bond_dissociation_enthalpy_kj_per_mol": 415}
{"bond": "N-H", "radicals_formed": "CC(=O)[N]C1CCCO1 + [H]", "bond_dissociation_enthalpy_kj_per_mol": 448}

**CC(C)C1CCCO1**

{"bond": "C-C", "radicals_formed": "C[CH]C + [CH]1CCCO1", "bond_dissociation_enthalpy_kj_per_mol": 352}
{"bond": "C-C", "radicals_formed": "[CH3] + C[CH]C1CCCO1", "bond_dissociation_enthalpy_kj_per_mol": 374}
{"bond": "C-H", "radicals_formed": "CC(C)[C]1CCCO1 + [H]", "bond_dissociation_enthalpy_kj_per_mol": 389}
{"bond": "C-H", "radicals_formed": "CC(C)C1CC[CH]O1 + [H]", "bond_dissociation_enthalpy_kj_per_mol": 390}
{"bond": "C-H", "radicals_formed": "C[C](C)C1CCCO1 + [H]", "bond_dissociation_enthalpy_kj_per_mol": 409}
{"bond": "C-H", "radicals_formed": "CC(C)C1C[CH]CO1 + [H]", "bond_dissociation_enthalpy_kj_per_mol": 409}
{"bond": "C-H", "radicals_formed": "CC(C)C1[CH]CCO1 + [H]", "bond_dissociation_enthalpy_kj_per_mol": 411}
{"bond": "C-H", "radicals_formed": "[CH2]C(C)C1CCCO1 + [H]", "bond_dissociation_enthalpy_kj_per_mol": 426}

**CN(C)C1CCCO1**

{"bond": "C-N", "radicals_formed": "C[N]C + [CH]1CCCO1", "bond_dissociation_enthalpy_kj_per_mol": 332}
{"bond": "C-N", "radicals_formed": "[CH3] + C[N]C1CCCO1", "bond_dissociation_enthalpy_kj_per_mol": 335}
{"bond": "C-H", "radicals_formed": "CN(C)[C]1CCCO1 + [H]", "bond_dissociation_enthalpy_kj_per_mol": 386}
{"bond": "C-H", "radicals_formed": "[CH2]N(C)C1CCCO1 + [H]", "bond_dissociation_enthalpy_kj_per_mol": 392}
{"bond": "C-H", "radicals_formed": "CN(C)C1CC[CH]O1 + [H]", "bond_dissociation_enthalpy_kj_per_mol": 393}
{"bond": "C-H", "radicals_formed": "CN(C)C1C[CH]CO1 + [H]", "bond_dissociation_enthalpy_kj_per_mol": 411}
{"bond": "C-H", "radicals_formed": "CN(C)C1[CH]CCO1 + [H]", "bond_dissociation_enthalpy_kj_per_mol": 411}

**COC1CCCO1**

{"bond": "C-O", "radicals_formed": "[CH3] + [O]C1CCCO1", "bond_dissociation_enthalpy_kj_per_mol": 352}
{"bond": "C-O", "radicals_formed": "C[O] + [CH]1CCCO1", "bond_dissociation_enthalpy_kj_per_mol": 376}
{"bond": "C-H", "radicals_formed": "COC1CC[CH]O1 + [H]", "bond_dissociation_enthalpy_kj_per_mol": 396}
{"bond": "C-H", "radicals_formed": "CO[C]1CCCO1 + [H]", "bond_dissociation_enthalpy_kj_per_mol": 405}
{"bond": "C-H", "radicals_formed": "[CH2]OC1CCCO1 + [H]", "bond_dissociation_enthalpy_kj_per_mol": 405}
{"bond": "C-H", "radicals_formed": "COC1C[CH]CO1 + [H]", "bond_dissociation_enthalpy_kj_per_mol": 411}
{"bond": "C-H", "radicals_formed": "COC1[CH]CCO1 + [H]", "bond_dissociation_enthalpy_kj_per_mol": 417}

**COc1ccc(C2CCCO2)cc1**

{"bond": "C-O", "radicals_formed": "[CH3] + [O]c1ccc(C2CCCO2)cc1", "bond_dissociation_enthalpy_kj_per_mol": 266}
{"bond": "C-H", "radicals_formed": "COc1ccc([C]2CCCO2)cc1 + [H]", "bond_dissociation_enthalpy_kj_per_mol": 339}
{"bond": "C-H", "radicals_formed": "COc1ccc(C2CC[CH]O2)cc1 + [H]", "bond_dissociation_enthalpy_kj_per_mol": 391}
{"bond": "C-H", "radicals_formed": "[CH2]Oc1ccc(C2CCCO2)cc1 + [H]", "bond_dissociation_enthalpy_kj_per_mol": 408}
{"bond": "C-H", "radicals_formed": "COc1ccc(C2C[CH]CO2)cc1 + [H]", "bond_dissociation_enthalpy_kj_per_mol": 410}
{"bond": "C-H", "radicals_formed": "COc1ccc(C2[CH]CCO2)cc1 + [H]", "bond_dissociation_enthalpy_kj_per_mol": 411}
{"bond": "C-C", "radicals_formed": "COc1cc[c]cc1 + [CH]1CCCO1", "bond_dissociation_enthalpy_kj_per_mol": 413}
{"bond": "C-O", "radicals_formed": "C[O] + [c]1ccc(C2CCCO2)cc1", "bond_dissociation_enthalpy_kj_per_mol": 426}
{"bond": "C-H", "radicals_formed": "COc1c[c]c(C2CCCO2)cc1 + [H]", "bond_dissociation_enthalpy_kj_per_mol": 469}
{"bond": "C-H", "radicals_formed": "COc1[c]cc(C2CCCO2)cc1 + [H]", "bond_dissociation_enthalpy_kj_per_mol": 470}

**CS(=O)(=O)C1CCCO1**

{"bond": "C-S", "radicals_formed": "C[S](=O)=O + [CH]1CCCO1", "bond_dissociation_enthalpy_kj_per_mol": 286}
{"bond": "C-S", "radicals_formed": "[CH3] + O=[S](=O)C1CCCO1", "bond_dissociation_enthalpy_kj_per_mol": 297}
{"bond": "C-H", "radicals_formed": "CS(=O)(=O)[C]1CCCO1 + [H]", "bond_dissociation_enthalpy_kj_per_mol": 398}
{"bond": "C-H", "radicals_formed": "CS(=O)(=O)C1CC[CH]O1 + [H]", "bond_dissociation_enthalpy_kj_per_mol": 400}
{"bond": "C-H", "radicals_formed": "CS(=O)(=O)C1[CH]CCO1 + [H]", "bond_dissociation_enthalpy_kj_per_mol": 410}
{"bond": "C-H", "radicals_formed": "CS(=O)(=O)C1C[CH]CO1 + [H]", "bond_dissociation_enthalpy_kj_per_mol": 414}
{"bond": "C-H", "radicals_formed": "[CH2]S(=O)(=O)C1CCCO1 + [H]", "bond_dissociation_enthalpy_kj_per_mol": 438}